Effects of one substituent, computed (isolated molecules, 298.15 K, machine-learned potential, ±0.03 eV)

**Addition of methanol to the carbonyl group with CO**

| substituent | molecule | product | reaction enthalpy (eV) |
| --- | --- | --- | --- |
| chloro | O=C(CS)c1cccc(Cl)c1 | COC(O)(CS)c1cccc(Cl)c1 | -0.532 |
| mercapto | O=C(CS)c1cccc(S)c1 | COC(O)(CS)c1cccc(S)c1 | -0.519 |
| vinyl | C=Cc1cccc(C(=O)CS)c1 | C=Cc1cccc(C(O)(CS)OC)c1 | -0.511 |
| carbamoyl | NC(=O)c1cccc(C(=O)CS)c1 | COC(O)(CS)c1cccc(C(N)=O)c1 | -0.510 |
| H | O=C(CS)c1ccccc1 | COC(O)(CS)c1ccccc1 | -0.506 |
| ethyl | CCc1cccc(C(=O)CS)c1 | CCc1cccc(C(O)(CS)OC)c1 | -0.500 |
| benzyl | O=C(CS)c1cccc(Cc2ccccc2)c1 | COC(O)(CS)c1cccc(Cc2ccccc2)c1 | -0.486 |
| methoxy | COc1cccc(C(=O)CS)c1 | COc1cccc(C(O)(CS)OC)c1 | -0.485 |
| trifluoromethyl | O=C(CS)c1cccc(C(F)(F)F)c1 | COC(O)(CS)c1cccc(C(F)(F)F)c1 | -0.458 |
| cyclopropyl | O=C(CS)c1cccc(C2CC2)c1 | COC(O)(CS)c1cccc(C2CC2)c1 | -0.451 |
| hydroxy | O=C(CS)c1cccc(O)c1 | COC(O)(CS)c1cccc(O)c1 | -0.408 |
| methyl | Cc1cccc(C(=O)CS)c1 | COC(O)(CS)c1cccc(C)c1 | -0.339 |

**Bond dissociation enthalpy**

| substituent | molecule | product | bond dissociation enthalpy (eV) |
| --- | --- | --- | --- |
| vinyl | C=CCCCCCc1ccccc1 | [CH2]C=C + [CH2]CCCc1ccccc1 | 3.225 |
| ethynyl | C#CCCCCCc1ccccc1 | C#C[CH2] + [CH2]CCCc1ccccc1 | 3.406 |
| formyl | O=CCCCCCc1ccccc1 | [CH2]C=O + [CH2]CCCc1ccccc1 | 3.588 |
| acetyl | CC(=O)CCCCCc1ccccc1 | [CH2]C(C)=O + [CH2]CCCc1ccccc1 | 3.636 |
| chloro | ClCCCCCc1ccccc1 | [CH2]Cl + [CH2]CCCc1ccccc1 | 3.835 |
| aminomethyl | NCCCCCCc1ccccc1 | [CH2]CN + [CH2]CCCc1ccccc1 | 3.843 |
| ethyl | CCCCCCCc1ccccc1 | [CH2]CC + [CH2]CCCc1ccccc1 | 3.844 |
| hydroxymethyl | OCCCCCCc1ccccc1 | [CH2]CO + [CH2]CCCc1ccccc1 | 3.861 |
| acetoxy | CC(=O)OCCCCCc1ccccc1 | [CH2]OC(C)=O + [CH2]CCCc1ccccc1 | 3.934 |
| benzyl | c1ccc(CCCCCCc2ccccc2)cc1 | [CH2]Cc1ccccc1 + [CH2]CCCc1ccccc1 | 3.939 |
| fluoro | FCCCCCc1ccccc1 | [CH2]F + [CH2]CCCc1ccccc1 | 3.984 |
| phosphonooxy | O=P(O)(O)OCCCCCc1ccccc1 | [CH2]OP(=O)(O)O + [CH2]CCCc1ccccc1 | 4.098 |

| substituent | molecule | product | bond dissociation enthalpy (eV) |
| --- | --- | --- | --- |
| acetamido | COc1cccc(C(=O)CNC(C)=O)c1 | COc1[c]ccc(C(=O)CNC(C)=O)c1 + [H] | 4.898 |
| phenyl | COc1cccc(C(=O)Cc2ccccc2)c1 | COc1[c]ccc(C(=O)Cc2ccccc2)c1 + [H] | 4.919 |
| isopropyl | COc1cccc(C(=O)CC(C)C)c1 | COc1[c]ccc(C(=O)CC(C)C)c1 + [H] | 4.920 |
| tert-butyl | COc1cccc(C(=O)CC(C)(C)C)c1 | COc1[c]ccc(C(=O)CC(C)(C)C)c1 + [H] | 4.921 |
| benzyl | COc1cccc(C(=O)CCc2ccccc2)c1 | COc1[c]ccc(C(=O)CCc2ccccc2)c1 + [H] | 4.921 |
| H | COc1cccc(C(C)=O)c1 | COc1[c]ccc(C(C)=O)c1 + [H] | 4.922 |
| ethynyl | C#CCC(=O)c1cccc(OC)c1 | C#CCC(=O)c1cc[c]c(OC)c1 + [H] | 4.923 |
| hydroxy | COc1cccc(C(=O)CO)c1 | COc1[c]ccc(C(=O)CO)c1 + [H] | 4.924 |
| formyl | COc1cccc(C(=O)CC=O)c1 | COc1[c]ccc(C(=O)CC=O)c1 + [H] | 4.925 |
| acetyl | COc1cccc(C(=O)CC(C)=O)c1 | COc1[c]ccc(C(=O)CC(C)=O)c1 + [H] | 4.925 |
| chloro | COc1cccc(C(=O)CCl)c1 | COc1[c]ccc(C(=O)CCl)c1 + [H] | 4.925 |
| nitro | COc1cccc(C(=O)C[N+](=O)[O-])c1 | COc1[c]ccc(C(=O)C[N+](=O)[O-])c1 + [H] | 4.934 |